# Calculated geometry (gas phase, Å, at the energy minimum)

## C[C@@H]1CC[C@@H](CN)C[C@@H](NCc2ncc[nH]2)[C@H]1Br, C13H23BrN4

Rotational constants (GHz): 0.314, 0.274, 0.200

41
C[C@@H]1CC[C@@H](CN)C[C@@H](NCc2ncc[nH]2)[C@H]1Br
C 0.2841 -2.7795 -2.3087
C 0.5550 -1.3750 -1.7808
C 1.6095 -1.4074 -0.6626
C 2.4615 -0.1411 -0.5749
C 1.7912 1.1251 -0.0450
C 2.7724 2.2939 -0.1866
N 2.4171 3.5444 0.4705
C 0.4534 1.4367 -0.7116
C -0.6384 0.4316 -0.3464
N -1.8871 1.1347 -0.0589
C -2.9865 0.2592 0.3460
C -2.6348 -0.4315 1.6181
N -2.6988 -1.7236 1.8465
C -2.2445 -1.8887 3.1380
C -1.8959 -0.6841 3.6797
N -2.1557 0.2413 2.6969
C -0.7598 -0.7260 -1.3422
Br -1.7176 -0.1154 -2.9546
H -0.0576 -3.4270 -1.4991
H 1.1913 -3.2126 -2.7284
H -0.4808 -2.7699 -3.0838
H 0.9680 -0.7735 -2.5945
H 1.1478 -1.6423 0.3007
H 2.2817 -2.2398 -0.8803
H 2.8512 0.0686 -1.5777
H 3.3327 -0.3463 0.0523
H 1.5968 0.9877 1.0271
H 2.9183 2.5035 -1.2495
H 3.7441 1.9816 0.2014
H 1.5644 3.9275 0.0868
H 2.2535 3.3922 1.4569
H 0.1096 2.4160 -0.3739
H 0.5750 1.4962 -1.7978
H -0.3511 -0.0510 0.5938
H -2.1680 1.6497 -0.8857
H -3.2491 -0.5121 -0.3829
H -3.8679 0.8862 0.4880
H -2.1963 -2.8602 3.5962
H -1.5038 -0.4089 4.6412
H -1.9627 1.2265 2.7153
H -1.4222 -1.4865 -0.9296

## C[C@@H]1CC[C@@H](CN)C[C@H](NCc2ncc[nH]2)[C@@H]1Br, C13H23BrN4

Rotational constants (GHz): 0.392, 0.232, 0.187

41
C[C@@H]1CC[C@@H](CN)C[C@H](NCc2ncc[nH]2)[C@@H]1Br
C -2.5629 -1.9439 1.9108
C -1.4964 -0.9839 1.3980
C -1.5454 0.3256 2.1763
C -0.4896 1.3681 1.8156
C -0.7809 2.1091 0.5081
C -0.1352 3.4946 0.5154
N 1.3189 3.4016 0.6572
C -0.3604 1.3700 -0.7661
C -0.3449 -0.1556 -0.7636
N -0.1008 -0.5764 -2.1434
C 0.3544 -1.9516 -2.2979
C 1.7674 -2.0657 -1.8298
N 2.3256 -3.1127 -1.2671
C 3.6336 -2.7425 -1.0356
C 3.8505 -1.4602 -1.4550
N 2.6460 -1.0407 -1.9666
C -1.5395 -0.8668 -0.1219
Br -3.2318 -0.0953 -0.7744
H -2.5141 -2.9022 1.3931
H -3.5592 -1.5285 1.7615
H -2.4275 -2.1270 2.9762
H -0.5159 -1.4417 1.5850
H -1.4425 0.0663 3.2326
H -2.5387 0.7701 2.0630
H 0.5029 0.9078 1.7895
H -0.4665 2.1055 2.6241
H -1.8617 2.2717 0.4755
H -0.6048 4.0950 1.3037
H -0.3434 3.9884 -0.4356
H 1.7409 4.3111 0.5326
H 1.5599 3.1008 1.5926
H 0.6534 1.6800 -1.0228
H -1.0079 1.6956 -1.5840
H 0.5220 -0.4944 -0.1853
H -0.9310 -0.4092 -2.6987
H -0.2299 -2.7033 -1.7566
H 0.2944 -2.2038 -3.3578
H 4.3344 -3.4169 -0.5766
H 4.7179 -0.8274 -1.4307
H 2.3988 -0.1333 -2.3207
H -1.5902 -1.8782 -0.5204

## C[C@@H]1CC[C@H](CNc2ccon2)CN1, C10H17N3O

Rotational constants (GHz): 1.123, 0.496, 0.421

31
C[C@@H]1CC[C@H](CNc2ccon2)CN1
C -0.2292 -2.0976 -2.0513
C -0.8626 -1.6497 -0.7493
C -1.2325 -0.1730 -0.7826
C -1.7615 0.3151 0.5663
C -0.8950 -0.1057 1.7604
C 0.3461 0.7584 1.9978
N 1.3405 0.7239 0.9335
C 1.4416 1.7723 0.0620
C 2.1861 1.7642 -1.1605
C 2.0228 3.0180 -1.6320
O 1.2618 3.7489 -0.8118
N 0.8775 2.9416 0.2764
C -0.5553 -1.5901 1.6474
N 0.0750 -1.8721 0.3551
H 0.0379 -3.1547 -2.0194
H 0.6757 -1.5208 -2.2445
H -0.9169 -1.9484 -2.8827
H -1.7851 -2.2300 -0.5796
H -0.3554 0.4002 -1.0854
H -1.9923 -0.0155 -1.5506
H -1.8770 1.3999 0.5535
H -2.7580 -0.1116 0.7143
H -1.4993 0.0135 2.6652
H 0.0500 1.7950 2.1451
H 0.8210 0.4194 2.9223
H 1.4113 -0.1852 0.4953
H 2.7524 0.9562 -1.5862
H 2.3824 3.5210 -2.5124
H 0.1344 -1.8795 2.4421
H -1.4778 -2.1763 1.7744
H 0.3812 -2.8373 0.3373